Calculated conformers (isolated molecules, atoms numbered as in the SMILES, hydrogens last, ±0.4 kJ/mol)

**CCCS(=O)(=O)NC**

conformer	shape	energy above the lowest (kJ/mol)
1	C1-C2-C3-S4 178°; C2-C3-S4-O5 -47°; C3-S4-N7-C8 95°	0.00
2	C1-C2-C3-S4 -180°; C2-C3-S4-O5 70°; C3-S4-N7-C8 96°	0.65
3	C1-C2-C3-S4 -177°; C2-C3-S4-O5 -174°; C3-S4-N7-C8 109°	0.80
4	C1-C2-C3-S4 -177°; C2-C3-S4-O5 -176°; C3-S4-N7-C8 -63°	1.14
5	C1-C2-C3-S4 -180°; C2-C3-S4-O5 64°; C3-S4-N7-C8 -66°	2.26

**CCCS(=O)(=O)NCC#N**

conformer	shape	energy above the lowest (kJ/mol)
1	C1-C2-C3-S4 -180°; C2-C3-S4-O5 51°; C3-S4-N7-C8 -69°; S4-N7-C8-C9 82°	0.00
2	C1-C2-C3-S4 -179°; C2-C3-S4-O5 -67°; C3-S4-N7-C8 -75°; S4-N7-C8-C9 82°	3.46
3	C1-C2-C3-S4 -179°; C2-C3-S4-O5 -178°; C3-S4-N7-C8 -95°; S4-N7-C8-C9 83°	3.91
4	C1-C2-C3-S4 77°; C2-C3-S4-O5 -52°; C3-S4-N7-C8 71°; S4-N7-C8-C9 -83°	5.41
5	C1-C2-C3-S4 -67°; C2-C3-S4-O5 78°; C3-S4-N7-C8 -74°; S4-N7-C8-C9 82°	6.47

**CCCS(=O)(=O)NCC1CC1**

conformer	shape	energy above the lowest (kJ/mol)
1	C1-C2-C3-S4 179°; C2-C3-S4-O5 -53°; C3-S4-N7-C8 -108°; S4-N7-C8-C9 -83°; N7-C8-C9-C10 -150°	0.00
2	C1-C2-C3-S4 180°; C2-C3-S4-O5 63°; C3-S4-N7-C8 -99°; S4-N7-C8-C9 -83°; N7-C8-C9-C10 -80°	0.68
3	C1-C2-C3-S4 -179°; C2-C3-S4-O5 71°; C3-S4-N7-C8 98°; S4-N7-C8-C9 179°; N7-C8-C9-C10 -151°	1.78
4	C1-C2-C3-S4 178°; C2-C3-S4-O5 179°; C3-S4-N7-C8 99°; S4-N7-C8-C9 -67°; N7-C8-C9-C10 -73°	2.57
5	C1-C2-C3-S4 -178°; C2-C3-S4-O5 64°; C3-S4-N7-C8 -67°; S4-N7-C8-C9 -166°; N7-C8-C9-C10 -82°	3.74

**CCCS(=O)(=O)NCS**

conformer	shape	energy above the lowest (kJ/mol)
1	C1-C2-C3-S4 -179°; C2-C3-S4-O5 -68°; C3-S4-N7-C8 -99°; S4-N7-C8-S9 -83°; N7-C8-S9-H20 67°	0.00
2	C1-C2-C3-S4 -72°; C2-C3-S4-O5 -61°; C3-S4-N7-C8 -102°; S4-N7-C8-S9 -82°; N7-C8-S9-H20 68°	3.34
3	C1-C2-C3-S4 179°; C2-C3-S4-O5 -179°; C3-S4-N7-C8 98°; S4-N7-C8-S9 179°; N7-C8-S9-H20 64°	7.12
4	C1-C2-C3-S4 178°; C2-C3-S4-O5 -53°; C3-S4-N7-C8 -109°; S4-N7-C8-S9 175°; N7-C8-S9-H20 -63°	7.31
5	C1-C2-C3-S4 -179°; C2-C3-S4-O5 -63°; C3-S4-N7-C8 69°; S4-N7-C8-S9 164°; N7-C8-S9-H20 -64°	8.97

**CCCS(=O)(=O)NC[N+](=O)[O-]**

conformer	shape	energy above the lowest (kJ/mol)
1	C1-C2-C3-S4 179°; C2-C3-S4-O5 -177°; C3-S4-N7-C8 -86°; S4-N7-C8-N9 91°; N7-C8-N9-O10 -179°	0.00
2	C1-C2-C3-S4 -178°; C2-C3-S4-O5 69°; C3-S4-N7-C8 -78°; S4-N7-C8-N9 89°; N7-C8-N9-O10 11°	2.87
3	C1-C2-C3-S4 174°; C2-C3-S4-O5 31°; C3-S4-N7-C8 76°; S4-N7-C8-N9 -92°; N7-C8-N9-O10 -12°	5.01
4	C1-C2-C3-S4 73°; C2-C3-S4-O5 -71°; C3-S4-N7-C8 -82°; S4-N7-C8-N9 91°; N7-C8-N9-O10 10°	6.24
5	C1-C2-C3-S4 180°; C2-C3-S4-O5 -48°; C3-S4-N7-C8 106°; S4-N7-C8-N9 77°; N7-C8-N9-O10 17°	7.40

**CCNS(=O)(=O)CC**

conformer	shape	energy above the lowest (kJ/mol)
1	C1-C2-N3-S4 -83°; C2-N3-S4-O5 149°; N3-S4-C7-C8 -65°	0.00
2	C1-C2-N3-S4 -82°; C2-N3-S4-O5 138°; N3-S4-C7-C8 61°	0.15
3	C1-C2-N3-S4 -83°; C2-N3-S4-O5 15°; N3-S4-C7-C8 178°	0.96
4	C1-C2-N3-S4 -175°; C2-N3-S4-O5 -19°; N3-S4-C7-C8 66°	1.01
5	C1-C2-N3-S4 -75°; C2-N3-S4-O5 -11°; N3-S4-C7-C8 63°	1.38